# Proton affinities (computed, gas phase, 298.15 K, machine-learned potential, ±0.5 kcal/mol)

## CC(=CC(N)=O)C(=O)O

ion formed: atom | proton affinity (kcal/mol)
CC(=CC(N)=[OH+])C(=O)O: O | 219.1

## CP(C)C=CC=NC#N

C[PH+](C)C=CC=NC#N: P | 214.8
CP(C)C=CC=[NH+]C#N: N | 210.6
CP(C)C=CC=NC#[NH+]: N | 210.1